Bonds broken and formed, computed (isolated molecules, 298.15 K, bond dissociation enthalpies in kcal/mol, machine-learned potential, ±0.6 kcal/mol):

COCCC(CC=O)c1ccc(OC)cc1 + ammonia, N -> CON + COCCC(CC=O)c1ccccc1; broken O-C in COCCC(CC=O)c1ccc(OC)cc1 101.9, N-H in ammonia, N 107.2; formed O-N in CON 55.3, C-H in COCCC(CC=O)c1ccccc1 112.8; ΔH 209.1 - 168.1 = 41.0 kcal/mol

COc1ccc(C(CC=O)CCC(C)=O)cc1 + ammonia, N -> CON + CC(=O)CCC(CC=O)c1ccccc1; broken O-C in COc1ccc(C(CC=O)CCC(C)=O)cc1 101.8, N-H in ammonia, N 107.2; formed O-N in CON 55.3, C-H in CC(=O)CCC(CC=O)c1ccccc1 113.0; ΔH 209.0 - 168.3 = 40.7 kcal/mol